Calculated isomers of C7H13NO2 (isolated molecules, 298.15 K, ±1.9 kJ/mol)

{"isomer": "CC(C)[C@H]1C[N@]1CC(=O)O", "delta_h_relative_to_the_lowest_isomer_listed_kj_per_mol": 0.0}
{"isomer": "C1CO[C@H]2OCNC[C@H]2C1", "delta_h_relative_to_the_lowest_isomer_listed_kj_per_mol": 4.4}